Isomers (computed, isolated molecules, 298.15 K):

C11H20N2O3 (±3 kJ/mol)

isomer: enthalpy above the lowest of these (kJ/mol)
COC(=O)[C@H]1C[C@H]2NCO[C@@]2(C(C)(C)C)N1: 0.0
C=CCN(C)[C@]1(CCO)CNC[C@@H]1C(=O)O: 103.0
CC(=O)[C@H]1CCNCN1CO[C@@H]1C[C@@H]1CO: 193.6
CN(C)[C@H]1CO[C@H]2CCCC[C@@H]([N+](=O)[O-])[C@H]12: 314.3

C8H12OS (±0.8 kJ/mol)

C[S@](=O)C1=C[C@H]2CC[C@@H]1C2: 0.0
C[S@](=O)C1=C[C@@H]2CC[C@H]1C2: 1.7

C4H6FNO (±0.7 kJ/mol)

C[C@H]1NC(=O)[C@H]1F: 0.0
C[C@H]1NC(=O)[C@@H]1F: 0.6